## Computed reaction enthalpies from bond strengths (gas phase, 298.15 K, bond dissociation enthalpies in kJ/mol, ±2 kJ/mol)

CS(=O)(=O)CC=CC(=O)N=[N+]=[N-] + ClCl -> [N-]=[N+]=NC(=O)C=CCl + CS(=O)(=O)CCl; broken C-C in CS(=O)(=O)CC=CC(=O)N=[N+]=[N-] 440.3, Cl-Cl in ClCl 242.0; formed C-Cl in [N-]=[N+]=NC(=O)C=CCl 398.6, C-Cl in CS(=O)(=O)CCl 344.8; ΔH 682.3 - 743.4 = -61.1 kJ/mol

C=CC1=CCCC1 + N -> NC1=CCCC1 + C=C; broken C-C in C=CC1=CCCC1 502.9, N-H in N 448.6; formed C-N in NC1=CCCC1 443.6, C-H in C=C 462.1; ΔH 951.5 - 905.7 = 45.8 kJ/mol

O=C(O)CC(=O)C(F)(F)F + N -> NC(=O)CC(=O)O + FC(F)F; broken C-C in O=C(O)CC(=O)C(F)(F)F 349.3, N-H in N 448.6; formed C-N in NC(=O)CC(=O)O 426.9, C-H in FC(F)F 446.1; ΔH 797.9 - 873.0 = -75.1 kJ/mol